Enthalpies of isomers, calculated (isolated molecules, 298.15 K):

**C15H22ClN5O2Si (±0.3 kcal/mol)**

isomer,enthalpy above the lowest of these (kcal/mol)
Cn1nnc2ccc([Si](C)(C)C)c(OC/N=C/[C@H]3NOC[C@@H]3Cl)c21,0.0
Cn1nnc2ccc([Si](C)(C)C)c(OC/N=C/[C@H]3NOC[C@H]3Cl)c21,2.2
Cn1nnc2ccc([Si](C)(C)C)c(OC/N=C\[C@H]3NOC[C@@H]3Cl)c21,2.4
Cn1nnc2ccc([Si](C)(C)C)c(OC/N=C\[C@H]3NOC[C@H]3Cl)c21,4.8

**C6H8F2O4 (±0.5 kcal/mol)**

isomer,enthalpy above the lowest of these (kcal/mol)
CC(=O)O[C@H](CC(=O)O)C(F)F,0.0
O=C(O)CC(=O)C[C@H](O)C(F)F,10.5
CC(=O)O[C@H](O)C(=O)CC(F)F,15.7

**C9H15O3P (±0.2 kcal/mol)**

isomer,enthalpy above the lowest of these (kcal/mol)
CP(C)C[C@H](O)[C@H](O)c1ccco1,0.0
CP(C)C[C@H](O)[C@@H](O)c1ccco1,0.0

**C9H12O2 (±0.2 kcal/mol)**

isomer,enthalpy above the lowest of these (kcal/mol)
C#CC/C=C\O[C@H](C=C)CO,0.0
C#CC/C=C/O[C@H](C=C)CO,0.9

**C6H12O4S (±0.2 kcal/mol)**

isomer,enthalpy above the lowest of these (kcal/mol)
C[C@H](CO)OC(=O)C[S@](C)=O,0.0
C[C@H](CO)OC(=O)C[S@@](C)=O,2.2

**C9H18O5SSi (±0.3 kcal/mol)**

isomer,enthalpy above the lowest of these (kcal/mol)
C[Si](C)(C)[C@H]1O[C@@H](S(C)(=O)=O)C[C@@H]1C(=O)O,0.0
C[Si](C)(C)[C@H]1O[C@H](S(C)(=O)=O)C[C@@H]1C(=O)O,0.5
C[Si](C)(C)[C@H]1O[C@H](S(C)(=O)=O)C[C@H]1C(=O)O,0.5
C[Si](C)(C)[C@H]1O[C@@H](S(C)(=O)=O)C[C@H]1C(=O)O,2.8